# Computed reaction enthalpies from bond strengths (isolated molecules, 298.15 K, bond dissociation enthalpies in kJ/mol, ±3 kJ/mol)

NC(=O)c1ccncc1-c1ccccc1 + ClCl -> NC(=O)Cl + Clc1ccncc1-c1ccccc1; broken C-C in NC(=O)c1ccncc1-c1ccccc1 408.9, Cl-Cl in ClCl 242.0; formed C-Cl in NC(=O)Cl 353.2, C-Cl in Clc1ccncc1-c1ccccc1 396.2; ΔH 650.9 - 749.4 = -98.5 kJ/mol